Conformers (calculated, isolated molecules, atoms numbered as in the SMILES, hydrogens last, ±0.4 kJ/mol)

C1CS[C@@H]2CCCNCC[C@@H]2C1

conformer  shape                                  relative energy (kJ/mol)
1          C5 on C4 axial; C10 on C11 equatorial  0.0
2          differs in other angles                18.7
3          differs in other angles                21.5
4          C5 on C4 equatorial; C10 on C11 axial  22.5
5          differs in other angles                22.9

C1CS[C@@H]2CCCNCC[C@H]2C1

conformer  shape                                       relative energy (kJ/mol)
1          C5 on C4 equatorial; C10 on C11 equatorial  0.0
2          C5 on C4 equatorial; C10 on C11 equatorial  4.7
3          differs in other angles                     6.1
4          C5 on C4 equatorial; C10 on C11 equatorial  6.9
5          differs in other angles                     8.6

CN(c1nnon1)[C@@H]1CC[C@@H]1/N=C/C1CC1

conformer  shape                                                                           relative energy (kJ/mol)
1          C1-N2-C3-N4 171°; C1-N2-C8-C9 16°; C10-C11-N12-C13 149°; N12-C13-C14-C15 -141°  0.0
2          C1-N2-C3-N4 -17°; C1-N2-C8-C9 16°; C10-C11-N12-C13 140°; N12-C13-C14-C15 10°    0.7
3          C1-N2-C3-N4 172°; C1-N2-C8-C9 13°; C10-C11-N12-C13 138°; N12-C13-C14-C15 9°     1.2
4          C1-N2-C3-N4 -23°; C1-N2-C8-C9 38°; C10-C11-N12-C13 155°; N12-C13-C14-C15 155°   7.7

CN(c1nnon1)[C@@H]1CC[C@H]1/N=C\C1CC1

conformer  shape                                                                            relative energy (kJ/mol)
1          C1-N2-C3-N4 175°; C1-N2-C8-C9 51°; C10-C11-N12-C13 -175°; N12-C13-C14-C15 -142°  0.0
2          C1-N2-C3-N4 -34°; C1-N2-C8-C9 159°; C10-C11-N12-C13 -72°; N12-C13-C14-C15 -151°  4.1
3          C1-N2-C3-N4 169°; C1-N2-C8-C9 159°; C10-C11-N12-C13 -79°; N12-C13-C14-C15 -146°  5.4
4          C1-N2-C3-N4 178°; C1-N2-C8-C9 -64°; C10-C11-N12-C13 -122°; N12-C13-C14-C15 151°  7.7

O=C(O)CCC(=O)/C=C\[SiH3]

conformer  shape                                                                                   relative energy (kJ/mol)
1          O1-C2-O3-H11 1°; O1-C2-C4-C5 -15°; C2-C4-C5-C6 -68°; C4-C5-C6-O7 -8°; C5-C6-C8-C9 179°  0.0
2          O1-C2-O3-H11 0°; O1-C2-C4-C5 2°; C2-C4-C5-C6 -178°; C4-C5-C6-O7 0°; C5-C6-C8-C9 -180°   2.8
3          O1-C2-O3-H11 2°; O1-C2-C4-C5 -155°; C2-C4-C5-C6 61°; C4-C5-C6-O7 2°; C5-C6-C8-C9 -180°  6.3

CC(C)(C)C[C@@](N)(O)[C@@H]1CO1

conformer  shape                                                                                                                         relative energy (kJ/mol)
1          C1-C2-C5-C6 -164°; C2-C5-C6-N7 -52°; C5-C6-N7-H23 72°; C5-C6-O8-H25 162°; C5-C6-C9-C10 -87°; hydrogen bond O8-H···O11 2.18 Å  0.0
2          C1-C2-C5-C6 -51°; C2-C5-C6-N7 72°; C5-C6-N7-H23 178°; C5-C6-O8-H25 167°; C5-C6-C9-C10 -84°; hydrogen bond O8-H···O11 2.14 Å   0.8
3          C1-C2-C5-C6 73°; C2-C5-C6-N7 72°; C5-C6-N7-H23 -83°; C5-C6-O8-H25 -161°; C5-C6-C9-C10 163°                                    4.0
4          C1-C2-C5-C6 -67°; C2-C5-C6-N7 -176°; C5-C6-N7-H23 -161°; C5-C6-O8-H25 -88°; C5-C6-C9-C10 -119°                                7.8
5          C1-C2-C5-C6 163°; C2-C5-C6-N7 173°; C5-C6-N7-H23 -73°; C5-C6-O8-H25 -161°; C5-C6-C9-C10 145°                                  8.9